Computed bond strengths (gas phase, 298.15 K, ±2 kJ/mol)

C=CC(CCO)SC#N

bond: radicals formed | bond dissociation enthalpy (kJ/mol)
C-C: [CH]=C + N#CS[CH]CCO | 406
C-C: C=C[CH]SC#N + [CH2]CO | 318
C-C: [CH2]C(C=C)SC#N + [CH2]O | 365
C-O: [CH2]CC(C=C)SC#N + [OH] | 400
C-S: C=C[CH]CCO + N#C[S] | 246
C-S: C=CC([S])CCO + [C]#N | 433
C-H: [CH]=CC(CCO)SC#N + [H] | 466
C-H: C=[C]C(CCO)SC#N + [H] | 458
C-H: C=C[C](CCO)SC#N + [H] | 355
C-H: C=CC([CH]CO)SC#N + [H] | 414
C-H: C=CC(C[CH]O)SC#N + [H] | 400
O-H: C=CC(CC[O])SC#N + [H] | 442

C#CN1CCN(N(C)C)CC1

C-N: [C]#C + CN(C)N1CC[N]CC1 | 483
N-N: C#CN1CC[N]CC1 + C[N]C | 241
C-N: C#CN1CCN([N]C)CC1 + [CH3] | 269
C-H: [C]#CN1CCN(N(C)C)CC1 + [H] | 474
C-H: C#CN1[CH]CN(N(C)C)CC1 + [H] | 397
C-H: C#CN1C[CH]N(N(C)C)CC1 + [H] | 391
C-H: C#CN1CCN(N([CH2])C)CC1 + [H] | 388

NCn1nnnc1Cl

C-N: [NH2] + [CH2]n1nnnc1Cl | 357
C-N: [CH2]N + ClC1=NN=N[N]1 | 380
C-Cl: NCn1[c]nnn1 + [Cl] | 422
N-H: [NH]Cn1nnnc1Cl + [H] | 436
C-H: N[CH]n1nnnc1Cl + [H] | 380

CC(=O)NC(C)(C)Cc1ccccc1

C-C: [CH3] + CC(C)(Cc1ccccc1)N[C]=O | 366
C-N: C[C]=O + CC(C)([NH])Cc1ccccc1 | 404
C-N: CC([NH])=O + C[C](C)Cc1ccccc1 | 399
C-C: C[C](Cc1ccccc1)NC(C)=O + [CH3] | 356
C-C: C[C](C)NC(C)=O + [CH2]c1ccccc1 | 309
C-C: [CH2]C(C)(C)NC(C)=O + [c]1ccccc1 | 443
C-H: [CH2]C(=O)NC(C)(C)Cc1ccccc1 + [H] | 412
N-H: CC(=O)[N]C(C)(C)Cc1ccccc1 + [H] | 451
C-H: [CH2]C(C)(Cc1ccccc1)NC(C)=O + [H] | 431
C-H: CC(=O)NC(C)(C)[CH]c1ccccc1 + [H] | 385
C-H: CC(=O)NC(C)(C)Cc1[c]cccc1 + [H] | 468
C-H: CC(=O)NC(C)(C)Cc1c[c]ccc1 + [H] | 470
C-H: CC(=O)NC(C)(C)Cc1cc[c]cc1 + [H] | 472

CC(=O)C(NC(=O)c1ccccc1)N(C)C

C-C: [CH3] + CN(C)C([C]=O)NC(=O)c1ccccc1 | 372
C-C: C[C]=O + CN(C)[CH]NC(=O)c1ccccc1 | 327
C-N: CC(=O)[CH]N(C)C + [NH]C(=O)c1ccccc1 | 327
C-N: CC(=O)C([NH])N(C)C + O=[C]c1ccccc1 | 413
C-C: CC(=O)C(N[C]=O)N(C)C + [c]1ccccc1 | 426
C-N: CC(=O)[CH]NC(=O)c1ccccc1 + C[N]C | 267
C-N: C[N]C(NC(=O)c1ccccc1)C(C)=O + [CH3] | 335
C-H: [CH2]C(=O)C(NC(=O)c1ccccc1)N(C)C + [H] | 402
C-H: CC(=O)[C](NC(=O)c1ccccc1)N(C)C + [H] | 355
N-H: CC(=O)C([N]C(=O)c1ccccc1)N(C)C + [H] | 453
C-H: CC(=O)C(NC(=O)c1[c]cccc1)N(C)C + [H] | 466
C-H: CC(=O)C(NC(=O)c1c[c]ccc1)N(C)C + [H] | 472
C-H: CC(=O)C(NC(=O)c1cc[c]cc1)N(C)C + [H] | 472
C-H: [CH2]N(C)C(NC(=O)c1ccccc1)C(C)=O + [H] | 396

CC(CO)CCCc1ccccc1

C-C: [CH3] + OC[CH]CCCc1ccccc1 | 368
C-C: C[CH]CCCc1ccccc1 + [CH2]O | 354
C-O: [CH2]C(C)CCCc1ccccc1 + [OH] | 396
C-C: C[CH]CO + [CH2]CCc1ccccc1 | 368
C-C: [CH2]C(C)CO + [CH2]Cc1ccccc1 | 374
C-C: [CH2]CC(C)CO + [CH2]c1ccccc1 | 324
C-C: [CH2]CCC(C)CO + [c]1ccccc1 | 432
C-H: [CH2]C(CO)CCCc1ccccc1 + [H] | 427
C-H: C[C](CO)CCCc1ccccc1 + [H] | 409
C-H: CC([CH]O)CCCc1ccccc1 + [H] | 397
O-H: CC(C[O])CCCc1ccccc1 + [H] | 438
C-H: CC([CH]CCc1ccccc1)CO + [H] | 414
C-H: CC(CO)C[CH]Cc1ccccc1 + [H] | 410
C-H: CC(CO)CC[CH]c1ccccc1 + [H] | 368
C-H: CC(CO)CCCc1[c]cccc1 + [H] | 471
C-H: CC(CO)CCCc1c[c]ccc1 + [H] | 470
C-H: CC(CO)CCCc1cc[c]cc1 + [H] | 473

COC(=O)c1nccc(F)n1

C-O: [CH3] + [O]C(=O)c1nccc(F)n1 | 364
C-O: C[O] + O=[C]c1nccc(F)n1 | 414
C-C: CO[C]=O + Fc1ccn[c]n1 | 409
C-F: COC(=O)c1n[c]ccn1 + [F] | 526
C-H: [CH2]OC(=O)c1nccc(F)n1 + [H] | 415
C-H: COC(=O)c1n[c]cc(F)n1 + [H] | 453
C-H: COC(=O)c1nc[c]c(F)n1 + [H] | 488

CN=C([SiH3])CCC(=O)O

C-N: [CH3] + [N]=C([SiH3])CCC(=O)O | 287
C-Si: CN=[C]CCC(=O)O + [SiH3] | 329
C-C: CN=[C][SiH3] + [CH2]CC(=O)O | 338
C-C: [CH2]C([SiH3])=NC + [CH2]C(=O)O | 316
C-C: [CH2]CC([SiH3])=NC + O=[C]O | 393
C-O: CN=C([SiH3])CC[C]=O + [OH] | 460
C-H: [CH2]N=C([SiH3])CCC(=O)O + [H] | 361
Si-H: CN=C([SiH2])CCC(=O)O + [H] | 376
C-H: CN=C([SiH3])[CH]CC(=O)O + [H] | 362
C-H: CN=C([SiH3])C[CH]C(=O)O + [H] | 398
O-H: CN=C([SiH3])CCC([O])=O + [H] | 462